Isomers, calculated (gas phase, 298.15 K, ±0.2 kcal/mol):

C11H11ClO3

isomer: ΔH relative to the lowest isomer listed (kcal/mol)
- COc1ccc(C(=O)/C=C\[C@@H](O)Cl)cc1: 0.0
- COc1ccc(C(=O)/C=C/[C@@H](O)Cl)cc1: 0.5

C7H13NO3S

- CS(=O)(=O)[C@@H]1CCC[C@H](C=O)N1: 0.0
- CS(=O)(=O)[C@@H]1CCC[C@@H](C=O)N1: 0.2